Geometry, computed (gas phase, Å, at the energy minimum)

C#Cc1cc(N(C)C)nnc1/N=N/[C@H]1Cc2onnc2[C@@H](F)C1, C14H14FN7O

Rotational constants (GHz): 0.576, 0.150, 0.135

37
C#Cc1cc(N(C)C)nnc1/N=N/[C@H]1Cc2onnc2[C@@H](F)C1
C -2.7999 -1.0456 -0.1994
C -1.9770 -0.1986 0.0476
C -0.9968 0.7976 0.3327
C -1.3004 2.1383 0.3728
C -0.2535 3.0407 0.6611
N -0.4489 4.3920 0.6592
C -1.8012 4.9072 0.6723
C 0.5918 5.2458 1.2054
N 0.9873 2.6170 0.9550
N 1.2814 1.3239 0.8855
C 0.3481 0.4499 0.5673
N 0.6764 -0.9338 0.5475
N 1.7635 -1.1817 0.0035
C 2.0822 -2.6211 -0.0117
C 1.1220 -3.5112 0.7825
C -0.0920 -3.7384 -0.0348
O -1.2331 -4.1989 0.4454
N -2.1278 -4.2839 -0.7126
N -1.4904 -3.9017 -1.7156
C -0.2088 -3.5446 -1.3692
C 0.8626 -3.0147 -2.2409
F 0.5646 -1.7031 -2.6091
C 2.1893 -3.0427 -1.4855
H -3.5039 -1.8110 -0.4201
H -2.3105 2.4673 0.1907
H -1.7545 5.9911 0.6308
H -2.3518 4.6181 1.5737
H -2.3567 4.5661 -0.1997
H 1.5582 4.9375 0.8239
H 0.6284 5.1992 2.2975
H 0.3876 6.2680 0.8975
H 3.0802 -2.6849 0.4243
H 1.6080 -4.4678 0.9844
H 0.8612 -3.0530 1.7335
H 0.9397 -3.5793 -3.1694
H 2.8885 -2.3853 -1.9994
H 2.5863 -4.0587 -1.5265

O=C(/C=C(\O)S)Cc1cccs1, C8H8O2S2

Rotational constants (GHz): 1.196, 0.395, 0.337

20
O=C(/C=C(\O)S)Cc1cccs1
O 0.3184 -1.7034 -2.1984
C 0.0402 -1.0328 -1.1876
C -0.5621 0.2633 -1.2720
C -0.8368 0.7793 -2.5091
O -0.5724 0.1429 -3.6291
S -1.5719 2.3534 -2.6849
C 0.3219 -1.6455 0.1736
C 0.5679 -0.6725 1.2796
C -0.2609 -0.3483 2.3179
C 0.2767 0.6582 3.1679
C 1.5064 1.0818 2.7546
S 2.0125 0.2604 1.3400
H -0.7862 0.8291 -0.3825
H -0.1626 -0.7315 -3.3316
H -1.5912 2.2990 -4.0208
H 1.1551 -2.3345 0.0391
H -0.5513 -2.2502 0.4298
H -1.2220 -0.8186 2.4657
H -0.2227 1.0448 4.0424
H 2.1412 1.8253 3.2054

O/N=C/c1[nH]ncc1O[C@](S)(OB(O)O)n1nnc(O)c1Cl, C7H8BClN6O6S

Rotational constants (GHz): 0.327, 0.193, 0.163

30
O/N=C/c1[nH]ncc1O[C@](S)(OB(O)O)n1nnc(O)c1Cl
O 0.2130 -4.5641 2.9986
N 0.8320 -4.0266 1.8720
C 0.1672 -3.0300 1.4268
C 0.6506 -2.3323 0.2589
N 1.7674 -2.6662 -0.4286
N 2.0122 -1.8653 -1.4699
C 1.0171 -0.9798 -1.4753
C 0.1381 -1.2356 -0.4065
O -1.0272 -0.6272 -0.0008
C -1.2081 0.6959 -0.3603
S -2.7388 1.1466 0.5272
O -1.2826 0.8008 -1.7148
B -1.9373 1.8141 -2.4500
O -2.7369 1.4226 -3.4656
O -1.7609 3.1239 -2.1979
N -0.0652 1.4927 0.1456
N 0.4181 2.5156 -0.5701
N 1.3424 3.1123 0.1430
C 1.4481 2.4769 1.3205
O 2.3080 2.8268 2.2825
C 0.5459 1.4404 1.3617
Cl 0.2218 0.3534 2.6102
H 0.7975 -5.2870 3.2395
H -0.7494 -2.6936 1.9001
H 2.3871 -3.4272 -0.2197
H 0.9745 -0.2095 -2.2220
H -2.7271 2.4125 0.0868
H -2.8571 0.4721 -3.4873
H -0.9602 3.2552 -1.6659
H 2.8100 3.5824 1.9614